Isomers, computed (isolated molecules, 298.15 K):

**C9H9FN2O (±0.2 kcal/mol)**

isomer,enthalpy above the lowest of these (kcal/mol)
NC(=O)[C@@H]1N[C@H]1c1ccc(F)cc1,0.0
NC(=O)[C@@H]1N[C@@H]1c1ccc(F)cc1,1.5

**C13H9ClO (±0.7 kcal/mol)**

isomer,enthalpy above the lowest of these (kcal/mol)
O=C(c1ccccc1)c1ccc(Cl)cc1,0.0
O=Cc1ccc(-c2ccc(Cl)cc2)cc1,0.7
O=Cc1cc(Cl)cc(-c2ccccc2)c1,1.3
CC#Cc1ccc(-c2ccc(Cl)cc2)o1,45.1
C#CCc1ccc(-c2ccc(Cl)cc2)o1,50.5

**C8H12F4 (±0.5 kcal/mol)**

isomer,enthalpy above the lowest of these (kcal/mol)
C[C@@H]1C[C@@H](F)C[C@H](C(F)(F)F)C1,0.0
FC(F)[C@@H]1CCCC[C@H]1C(F)F,11.8